**Heats of reaction, computed (isolated molecules, 298.15 K, from a machine-learned potential, ±0.8 kcal/mol)**

reaction	type	reaction enthalpy (kcal/mol)
COCC=CC=CCCO + C=CC=C ⇌ COCC=CC1CC=CCC1CCO	Diels-Alder reaction with 1,3-butadiene	-33.9
COCC=CC=CCCO + O ⇌ COCCC(O)C=CCCO	addition of water to the C=C bond	-5.2
COCC=CC=CN + Br ⇌ COCC=CCC(N)Br	addition of hydrogen bromide to the C=C bond	-13.5
COCC=CC=CN + ClCl ⇌ COC(Cl)C=CC=CN + Cl	chlorination of a saturated carbon	-34.5
COc1ccc(C=CC=CC2CCC2)cc1 + O[N+](=O)[O-] ⇌ COc1ccc(C=CC=CC2CCC2)c([N+](=O)[O-])c1 + O	nitration of the aromatic ring with nitric acid	-26.8
COc1ccc(C=CC=CC2CCC2)cc1 + Cl ⇌ COc1ccc(C(Cl)CC=CC2CCC2)cc1	addition of hydrogen chloride to the C=C bond	-7.5
COc1ccc(C=CC=CP(C)C)cc1 + C=CC=C ⇌ COc1ccc(C=CC2CC=CCC2P(C)C)cc1	Diels-Alder reaction with 1,3-butadiene	-32.8
COc1ccc(C=CC=CP(C)C)cc1 + Cl ⇌ COc1ccc(C=CC(Cl)CP(C)C)cc1	addition of hydrogen chloride to the C=C bond	-10.1
COc1ccc(C=CC=CS(C)(=O)=O)cc1 + Cl ⇌ COc1ccc(C=CCC(Cl)S(C)(=O)=O)cc1	addition of hydrogen chloride to the C=C bond	-7.7
COc1ccc(C=CC=CS(C)(=O)=O)cc1 + O[N+](=O)[O-] ⇌ COc1ccc(C=CC=CS(C)(=O)=O)c([N+](=O)[O-])c1 + O	nitration of the aromatic ring with nitric acid	-24.4
CP(C)C=CC=CO + [H][H] ⇌ CP(C)C=CCCO	hydrogenation of the C=C bond	-21.4
CP(C)C=CC=CO + C ⇌ C=CP(C)C + CC=CO	exchange of groups with methane	10.2